## Bond lengths and angles (calculated, gas phase, atoms numbered as in the SMILES, hydrogens last)

### FC(F)(F)Oc1cccc2c(Cl)cncc12

| bond | length (Å) |
| --- | --- |
| F1-C2 | 1.332 |
| C2-F3 | 1.332 |
| C2-F4 | 1.317 |
| C2-O5 | 1.349 |
| O5-C6 | 1.386 |
| C6:C7 | 1.368 |
| C7:C8 | 1.413 |
| C8:C9 | 1.369 |
| C9:C10 | 1.414 |
| C10:C11 | 1.416 |
| C11-Cl12 | 1.726 |
| C11:C13 | 1.370 |
| C13:N14 | 1.355 |
| N14:C15 | 1.313 |
| C15:C16 | 1.417 |
| C16:C6 | 1.419 |
| C16:C10 | 1.415 |

| angle | value (degrees) |
| --- | --- |
| F1-C2-F3 | 107.5 |
| F1-C2-F4 | 108.5 |
| F1-C2-O5 | 112.5 |
| F3-C2-F4 | 108.5 |
| F3-C2-O5 | 112.5 |
| F4-C2-O5 | 107.2 |
| C2-O5-C6 | 120.5 |
| O5-C6-C7 | 125.2 |
| O5-C6-C16 | 113.3 |
| C7-C6-C16 | 121.5 |
| C6-C7-C8 | 118.9 |
| C7-C8-C9 | 121.8 |
| C8-C9-C10 | 119.4 |
| C9-C10-C11 | 124.3 |

### O=[N+]([O-])[C@@H]1CCCNC1

| bond | length (Å) |
| --- | --- |
| O1=N2 | 1.223 |
| N2-O3 | 1.220 |
| N2-C4 | 1.515 |
| C4-C5 | 1.524 |
| C5-C6 | 1.524 |
| C6-C7 | 1.527 |
| C7-N8 | 1.458 |
| N8-C9 | 1.452 |
| C9-C4 | 1.524 |

| angle | value (degrees) |
| --- | --- |
| O1-N2-O3 | 124.7 |
| O1-N2-C4 | 118.9 |
| O3-N2-C4 | 116.4 |
| N2-C4-C5 | 108.4 |
| N2-C4-C9 | 111.3 |
| C5-C4-C9 | 111.7 |
| C4-C5-C6 | 111.0 |
| C5-C6-C7 | 110.2 |
| C6-C7-N8 | 113.5 |
| C7-N8-C9 | 112.5 |
| N8-C9-C4 | 115.1 |